Electron affinities of radicals (calculated, isolated molecules, 298.15 K, machine-learned potential, ±1.9 kJ/mol)

| radical | anion | electron affinity (kJ/mol) |
| --- | --- | --- |
| [NH]NC1CCCO1 | [NH-]NC1CCCO1 | 20.3 |
| CC(C)(C[NH])C1CC1 | CC(C)(C[NH-])C1CC1 | 83.0 |
| [O]CCc1nncs1 | [O-]CCc1nncs1 | 260.9 |
| COC1=CC=C[N]1 | COc1ccc[n-]1 | 166.4 |